# Calculated proton affinities (isolated molecules, 298.15 K, ±0.5 kcal/mol)

## CC(C)(C)CNS(=O)(=O)c1cccc(O)c1

ion formed: atom; proton affinity (kcal/mol)
- CC(C)(C)CNS(=O)(=[OH+])c1cccc(O)c1: O; 201.5
- CC(C)(C)CNS(=O)(=O)c1cccc([OH2+])c1: O; 173.7

## FC1CC(OC(F)(F)F)CN1

- FC1CC(OC(F)(F)F)C[NH2+]1: N; 208.1

## CN(C)c1ccnc([N+](=O)[O-])c1

- CN(C)c1cc[nH+]c([N+](=O)[O-])c1: N; 228.0
- C[NH+](C)c1ccnc([N+](=O)[O-])c1: N; 205.2